# (BeO)6 clusters (±0.05 eV), computed

isomer	shape	neighbours per atom	relative energy (eV)
A	round	3.0	0.0
B	flat	2.0	0.5
C	flat	2.3	1.0
D	flat	2.3	1.6
E	compact	2.7	1.8
F	round	2.7	1.9
G	compact	2.7	2.1

Isomer A (Å):
Be (-1.77, -0.23, 0.85); O (1.27, -0.13, 0.92); O (0.42, -0.95, -1.21); Be (-1.09, -0.94, -0.90); O (-1.18, 1.07, 1.44); Be (-1.18, 1.42, -0.15); Be (0.33, 1.06, 1.14); O (-2.04, 0.26, -0.69); O (-1.08, -1.58, 0.60); O (0.32, 1.70, -0.36); Be (0.41, -1.30, 0.38); Be (1.01, 0.35, -0.62)

Neighbours:
Be: 6 with 3 O
O: 6 with 3 Be

Isomer B (Å):
O (-2.26, -0.81, -2.06); Be (1.71, -1.29, 1.35); Be (0.66, 1.70, -1.85); O (2.48, -0.14, 1.00); Be (-1.49, 0.35, -2.41); Be (-0.45, -2.63, 0.80); O (-0.55, 1.41, -2.54); O (1.82, 1.74, -1.01); Be (2.27, 0.88, 0.03); Be (-2.05, -1.82, -1.08); O (0.76, -2.35, 1.50); O (-1.60, -2.67, -0.04)

Neighbours:
Be: 6 with 2 O
O: 6 with 2 Be

Isomer C (Å):
12
Be6O6
O      -0.262     -1.027     -0.809
Be     -1.359     -0.247     -0.324
O       0.395     -0.716      1.829
Be      0.448     -1.110      0.459
O      -3.282      2.211      4.826
Be     -0.827      0.071      2.072
Be     -2.707      1.138      1.936
Be     -2.180      1.440      4.337
O      -1.611      0.811      3.167
O      -3.932      1.919      2.184
Be     -3.987      2.302      3.557
O      -1.924      0.397      0.841

Neighbours:
Be: 4 with 2 O, 2 with 3 O
O: 4 with 2 Be, 2 with 3 Be


# (LiF)4 clusters (±0.5 kcal/mol)

| isomer | shape | neighbours per atom | relative energy (kcal/mol) |
| --- | --- | --- | --- |
| A | round | 3.0 | 0 |
| B | flat | 2.0 | 12 |
| C | flat | 2.5 | 14 |
| D | flat | 2.2 | 16 |
| E | compact | 2.5 | 26 |
| F | flat | 2.2 | 41 |
| G | flat | 2.0 | 55 |

Isomer A (Å):
8
Li4F4
Li     -0.555     -0.574     -2.431
Li     -1.526     -0.493     -0.229
F      -1.867      0.463     -1.730
F       0.818      0.538     -2.027
F      -0.365     -1.658     -0.991
Li     -0.471      1.465     -1.152
Li      0.867     -0.426     -0.492
F      -0.271      0.629      0.444

Neighbours:
F: 4 with 3 Li
Li: 4 with 3 F

Isomer B (Å):
Li (1.32, 0.88, 2.52); F (-0.73, 3.45, 0.09); Li (-1.01, 2.10, -0.88); F (1.01, 2.54, 2.64); Li (0.17, -0.52, 0.08); F (-0.71, 0.43, -1.00); Li (0.13, 3.50, 1.55); F (1.04, -0.47, 1.54)

Neighbours:
F: 4 with 2 Li
Li: 4 with 2 F

Isomer C (Å):
Li (-2.61, 3.08, 0.19); Li (1.25, -0.17, 1.84); F (0.20, 0.47, 0.64); Li (-1.04, 1.40, -0.21); Li (-0.33, 1.50, 2.24); F (0.84, 0.68, 3.23); F (-2.20, 2.23, -1.20); F (-1.57, 2.42, 1.40)

Neighbours:
F: 2 with 3 Li, 2 with 2 Li
Li: 2 with 2 F, 2 with 3 F


# (NaH)7 clusters (±0.5 kcal/mol)

| isomer | shape | neighbours per atom | relative energy (kcal/mol) |
| --- | --- | --- | --- |
| A | compact | 3.0 | 0 |
| B | long | 3.0 | 2 |
| C | compact | 2.9 | 3 |
| D | compact | 2.9 | 4 |
| E | compact | 2.6 | 6 |

Isomer A (Å):
atom,x,y,z
H,-2.091,-1.625,0.979
Na,-0.588,-0.576,-2.546
H,-1.454,1.069,-1.370
H,1.929,1.389,0.280
Na,1.606,1.210,2.434
Na,-0.206,1.961,0.089
Na,1.905,-0.825,0.166
H,0.732,-1.815,-1.292
Na,-2.920,-0.405,-0.652
H,-2.308,-1.865,-2.160
H,1.368,-0.961,2.315
Na,-0.826,-0.640,2.358
Na,-1.107,-2.806,-0.595
H,-0.542,1.557,2.246

Neighbours:
H: 7 with 3 Na
Na: 7 with 3 H

Isomer B (Å):
atom,x,y,z
H,-2.889,3.873,-1.714
H,0.458,-0.692,-2.505
Na,-2.934,1.719,-1.226
Na,-0.133,-2.212,-3.808
Na,-2.989,-0.852,-3.193
H,-2.083,-2.439,-4.244
Na,-0.732,3.930,-1.297
Na,-0.723,-0.352,-0.657
Na,-2.335,3.431,-3.794
Na,-0.062,1.429,-3.040
H,-0.180,3.607,-3.396
H,-2.374,1.267,-3.534
H,-2.855,-0.476,-1.004
H,-0.619,1.824,-0.745

Neighbours:
H: 5 with 3 Na, 1 with 2 Na, 1 with 4 Na
Na: 5 with 3 H, 1 with 2 H, 1 with 4 H

Isomer C (Å):
atom,x,y,z
Na,-2.818,1.596,0.180
Na,-2.405,1.482,-3.597
H,-4.666,0.298,-0.355
H,-3.629,-0.449,-3.929
Na,-3.435,-0.720,-1.824
H,-1.861,0.852,-1.616
Na,-5.685,3.495,-3.256
Na,-4.691,4.359,0.391
Na,-5.248,0.739,-4.562
Na,-6.290,1.431,-1.149
H,-5.938,3.706,-1.123
H,-4.031,2.701,-4.369
H,-6.745,1.526,-3.267
H,-3.102,3.417,1.161

Neighbours:
H: 6 with 3 Na, 1 with 2 Na
Na: 6 with 3 H, 1 with 2 H


# (SiO2)3 clusters (±0.05 eV)

| isomer | shape | neighbours per atom | relative energy (eV) |
| --- | --- | --- | --- |
| A | long | 2.2 | 0.0 |
| B | flat | 2.0 | 1.0 |
| C | compact | 2.2 | 2.3 |
| D | long | 2.2 | 2.5 |
| E | compact | 2.2 | 2.7 |
| F | compact | 2.4 | 3.0 |
| G | flattened | 2.2 | 3.3 |
| H | long | 2.2 | 3.4 |

Isomer A (Å):
atom,x,y,z
O,2.457,1.063,-0.258
O,-1.728,-0.941,-2.453
Si,-1.730,-2.455,-3.117
Si,1.441,0.209,-0.953
O,-0.142,-2.634,-2.697
O,0.325,-0.911,-0.469
O,0.968,-0.008,-2.522
Si,-0.144,-1.124,-2.035
O,-2.748,-3.308,-3.810

Neighbours:
O: 4 with 2 Si, 2 with 1 Si
Si: 2 with 3 O, 1 with 4 O

Isomer B (Å):
9
Si3O6
Si      0.336     -2.042      1.223
O       0.827     -0.722      0.426
Si      0.077      0.573     -0.191
Si     -2.353     -0.797      0.869
O       0.706      1.732     -0.902
O      -1.271     -1.900      1.353
O       1.190     -3.162      1.732
O      -1.496      0.356      0.123
O      -3.837     -0.838      1.067

Neighbours:
O: 3 with 2 Si, 3 with 1 Si
Si: 3 with 3 O

Isomer C (Å):
O (-0.14, 0.49, 1.68); O (-3.06, 1.17, -1.87); O (-2.41, -0.35, 0.39); Si (0.83, 0.22, 0.17); Si (-2.02, 0.64, -0.93); Si (-1.01, -0.67, 1.08); O (0.10, -1.45, 0.28); O (-0.43, 0.79, -0.85); O (2.28, 0.53, -0.02)

Neighbours:
O: 4 with 2 Si, 2 with 1 Si
Si: 2 with 3 O, 1 with 4 O